# Isomers of C7H9NO, calculated (isolated molecules, 298.15 K, from a machine-learned potential, ±0.19 kcal/mol)

{"isomer": "C=C(C)/C=C/[C@@H](O)C#N", "relative_enthalpy_kcal_per_mol": 0.0}
{"isomer": "C=C(C)/C=C\\[C@@H](O)C#N", "relative_enthalpy_kcal_per_mol": 4.2}